## Enthalpies of isomers, computed (isolated molecules, 298.15 K, ±0.013 eV)

### C11H17NO

isomer: enthalpy above the lowest of these (eV)
C=CC[C@H]1C=CCC[C@@H]1NC(C)=O: 0.000
C=CC[C@H]1C=CCC[C@H]1NC(C)=O: 0.009

### C7H9Cl

ClC1=C[C@H]2CC[C@@H]1C2: 0.000
C=C[C@H]1CCC=C1Cl: 0.308
C#C[C@H]1CC[C@H](Cl)C1: 0.845
C#C[C@H]1CCC[C@@H]1Cl: 0.859
C=C(C)C1=C[C@H](Cl)C1: 0.937
C=CCC1=C[C@H](Cl)C1: 1.259
C=C[C@H]1C[C@@H]1/C=C\Cl: 1.277
CC#C[C@H]1CC[C@@H]1Cl: 1.461
Cl[C@H]1C=C(C2CC2)C1: 1.486
C#CC[C@H]1CC[C@@H]1Cl: 1.582
CC#C[C@H]1C[C@H]1CCl: 1.618
C#C[C@H]1CC[C@@H]1CCl: 1.647